## (AgI)10 clusters by shape (from a machine-learned potential, ±0.4 kcal/mol), calculated

shape	neighbours per atom	length × width × height (Å)	energy above the lowest of the shapes tried (kcal/mol)
block of 2 × 2 × 5 atoms	3.6	10.2 × 4.3 × 4.0	12.6
hollow cage	3.0	8.0 × 7.3 × 6.5	6.0
stack of 2 rings of 10 atoms	3.0	8.5 × 8.2 × 3.9	17.3
irregular	3.2	9.8 × 5.3 × 4.2	0.0

Lowest (Å):
20
Ag10I10
I       1.872      1.522      4.890
Ag     -1.307      0.806      3.800
Ag      1.329     -0.841      3.823
I      -1.688     -1.557      4.923
Ag      1.002      1.857      2.331
I      -1.599      2.949      2.236
I       1.651     -2.954      2.195
I       2.243      1.129     -0.017
Ag      0.888     -1.352     -0.010
Ag     -0.948     -1.870      2.303
Ag     -0.836      1.340      0.016
I      -2.263     -1.106      0.024
Ag      0.954      1.875     -2.330
I      -1.647      2.964     -2.173
I       1.606     -2.936     -2.246
I       1.734      1.561     -4.923
Ag      1.257     -0.809     -3.842
Ag     -0.994     -1.852     -2.291
Ag     -1.378      0.837     -3.769
I      -1.817     -1.522     -4.880


## (LiBr)18 clusters by shape (machine-learned potential, ±1.7 kJ/mol)

shape: block of 2 × 3 × 6 atoms, block of 3 × 3 × 4 atoms, hollow cage, stack of 6 rings of 6 atoms, stack of 3 rings of 12 atoms
neighbours per atom: 4.0, 4.2, 3.0, 3.7, 3.3
length × width × height (Å): 12.9 × 5.6 × 3.1, 8.0 × 5.6 × 5.6, 10.7 × 7.4 × 6.7, 12.9 × 5.5 × 4.8, 11.3 × 10.0 × 5.0
energy above the lowest of the shapes tried (kJ/mol): 0, 8, 44, 25, 188

Lowest (Å):
36
Li18Br18
Li      0.307      0.173      0.224
Br     -0.235     -0.206      2.577
Li      0.230     -0.001      5.086
Br     -0.194     -0.248      7.583
Li      0.190      0.008     10.132
Br     -0.160     -0.009     12.658
Br     -0.277      2.536     -0.124
Li     -0.004      2.533      2.497
Br     -0.233      2.532      5.072
Li      0.080      2.527      7.561
Br     -0.140      2.533     10.035
Li      0.131      2.533     12.575
Li      0.313      4.897      0.228
Br     -0.228      5.273      2.581
Li      0.239      5.066      5.088
Br     -0.185      5.315      7.584
Li      0.198      5.058     10.132
Br     -0.153      5.075     12.657
Br      2.677     -0.008     -0.031
Li      2.336      0.005      2.497
Br      2.728     -0.245      5.048
Li      2.304     -0.007      7.548
Br      2.763     -0.206     10.062
Li      2.211      0.168     12.414
Li      2.391      2.533      0.057
Br      2.666      2.530      2.595
Li      2.457      2.528      5.072
Br      2.763      2.528      7.566
Li      2.533      2.531     10.143
Br      2.796      2.529     12.767
Br      2.684      5.073     -0.026
Li      2.343      5.055      2.501
Br      2.738      5.301      5.051
Li      2.312      5.063      7.549
Br      2.772      5.262     10.062
Li      2.218      4.891     12.414


## (SrO)8 clusters by shape (±0.4 kcal/mol)

| shape | neighbours per atom | length × width × height (Å) | energy above the lowest (kcal/mol) |
| --- | --- | --- | --- |
| block of 2 × 2 × 4 atoms | 3.5 | 7.2 × 2.5 × 2.5 | 0.0 |
| hollow cage | 3.0 | 6.1 × 4.3 × 4.2 | 21.8 |
| stack of 2 rings of 8 atoms | 3.0 | 5.7 × 5.6 × 2.5 | 41.9 |

Lowest (Å):
atom,x,y,z
O,0.521,-1.811,1.107
O,-3.243,1.198,-1.998
Sr,2.759,-2.153,1.731
Sr,0.700,0.578,1.484
O,-1.616,0.786,0.742
O,3.332,-1.862,-0.446
O,1.371,0.655,-0.844
O,-1.242,-1.300,-1.733
Sr,-1.854,-1.623,0.591
Sr,-0.921,1.097,-1.560
Sr,3.636,0.381,-0.273
Sr,-3.874,1.114,0.181
O,-4.040,-1.123,-0.163
O,2.982,0.101,1.882
Sr,1.110,-1.722,-1.244
Sr,-3.489,-1.028,-2.363